**Computed conformers (isolated molecules, atoms numbered as in the SMILES, hydrogens last, ±0.4 kJ/mol)**

CC(=O)c1ccc2ccc(Br)nc2c1

| conformer | shape | ΔE (kJ/mol) |
| --- | --- | --- |
| 1 | C1-C2-C4-C5 -179° | 0.00 |
| 2 | C1-C2-C4-C5 0° | 6.00 |

CC(=O)c1ccc2ccc(C(C)(C)C)nc2c1

| conformer | shape | ΔE (kJ/mol) |
| --- | --- | --- |
| 1 | C1-C2-C4-C5 179°; C9-C10-C11-C12 59° | 0.00 |
| 2 | C1-C2-C4-C5 180°; C9-C10-C11-C12 0° | 0.16 |
| 3 | C1-C2-C4-C5 0°; C9-C10-C11-C12 180° | 5.53 |
| 4 | C1-C2-C4-C5 3°; C9-C10-C11-C12 0° | 5.91 |

CC(=O)c1ccc2ccc(C(C)=O)nc2c1

| conformer | shape | ΔE (kJ/mol) |
| --- | --- | --- |
| 1 | C1-C2-C4-C5 -179°; C9-C10-C11-C12 180° | 0.00 |
| 2 | C1-C2-C4-C5 0°; C9-C10-C11-C12 179° | 5.15 |
| 3 | C1-C2-C4-C5 180°; C9-C10-C11-C12 -1° | 25.57 |

CC(=O)c1ccc2ccc(C=O)cc2n1

| conformer | shape | ΔE (kJ/mol) |
| --- | --- | --- |
| 1 | C1-C2-C4-C5 -180°; C9-C10-C11-O12 -1° | 0.00 |
| 2 | C1-C2-C4-C5 180°; C9-C10-C11-O12 -180° | 5.25 |
| 3 | C1-C2-C4-C5 1°; C9-C10-C11-O12 0° | 25.98 |
| 4 | C1-C2-C4-C5 -2°; C9-C10-C11-O12 180° | 33.38 |